Computed reaction energies (gas phase, 298.15 K, machine-learned potential, ±2 kJ/mol):

| reaction | reaction enthalpy (kJ/mol) | Gibbs energy of reaction (kJ/mol) |
| --- | --- | --- |
| CC(=N)OCCC(C)=O + C (methane) ⇌ CCC(C)=O (2-butanone) + COC(C)=N | 19.3 | 9.4 |
| CC(=N)OCCCO ⇌ CC(=N)OCCC=O + [H][H] (hydrogen) | 75.5 | 38.2 |
| CC(=N)OCCN + ClCl (chlorine) ⇌ CC(=N)OC(Cl)CN + Cl (hydrogen chloride) | -130.9 | -128.5 |
| CC(=N)OCCO + [H][H] (hydrogen) ⇌ CC(N)OCCO | -52.8 | -17.8 |